Isomers of C10H8N2O2 (calculated, gas phase, 298.15 K, ±0.03 eV)

isomer: enthalpy above the lowest of these (eV)
- CC(=O)O/N=C/c1ccc(C#N)cc1: 0.000
- C=NOC(=O)Cc1ccc(C#N)cc1: 0.316
- O=[N+]([O-])c1ccc(-n2cccc2)cc1: 1.474
- N#Cc1ccc(C[C@@H](C=O)N=O)cc1: 1.380